Bonds broken and formed, computed (isolated molecules, 298.15 K, bond dissociation enthalpies in kcal/mol, machine-learned potential, ±0.7 kcal/mol)

CSCNS(=O)(=O)c1cccc(C2CC2)c1 + ClCl -> Cl + O=S(=O)(NCSCCl)c1cccc(C2CC2)c1; broken H-C in CSCNS(=O)(=O)c1cccc(C2CC2)c1 95.4, Cl-Cl in ClCl 57.8; formed H-Cl in Cl 103.0, C-Cl in O=S(=O)(NCSCCl)c1cccc(C2CC2)c1 77.2; ΔH 153.2 - 180.2 = -27.0 kcal/mol